**Isomers (calculated, gas phase, 298.15 K)**

**C11H20FNO (±0.2 kcal/mol)**

isomer	relative enthalpy (kcal/mol)
CCO[C@]1(F)CC[C@@H]2CCCN[C@H]2C1	0.0
CCO[C@]1(F)CC[C@H]2CCCN[C@@H]2C1	0.2
CCO[C@]1(F)CC[C@H]2CCCN[C@H]2C1	3.8
CCO[C@]1(F)CC[C@@H]2CCCN[C@@H]2C1	8.8

**C7H8ClNO2 (±0.5 kcal/mol)**

isomer	relative enthalpy (kcal/mol)
CC(=O)Nc1ccc(CCl)o1	0.0
Oc1ccnc(OCCCl)c1	0.5
C#C[C@]1(Cl)C[C@@H]([N+](=O)[O-])[C@@H]1C	110.6

**C8H8N2O4 (±0.6 kcal/mol)**

isomer	relative enthalpy (kcal/mol)
O=C(Cc1ccncc1)OC[N+](=O)[O-]	0.0
O=C(Cc1ccncc1)[C@H](O)[N+](=O)[O-]	7.0
O=C(Cc1ccc([N+](=O)[O-])cc1)NO	24.5
O=[N+]([O-])c1ccc(/C(CO)=N/O)cc1	38.1
O=[N+]([O-])C/C(=N/O)Oc1ccccc1	44.9
O=[N+]([O-])/C(COc1ccccc1)=N/O	55.2

**C5H8ClNO2 (±0.4 kcal/mol)**

isomer	relative enthalpy (kcal/mol)
NC(=O)[C@H]1C[C@@H](Cl)CO1	0.0
NCC(=O)CCC(=O)Cl	5.0
O=CCN(C=O)CCCl	14.7
CN(CC=O)C(=O)CCl	15.4
O=C1N[C@H](CO)[C@H]1CCl	16.3
O/N=C(\CCCl)[C@H]1CO1	70.7

**C6H8O2S (±0.19 kcal/mol)**

isomer	relative enthalpy (kcal/mol)
C=C/C=C/C(=O)[S@](C)=O	0.0
C=C/C=C\C(=O)[S@](C)=O	1.6

**C9H14O3 (±0.2 kcal/mol)**

isomer	relative enthalpy (kcal/mol)
CC(=O)[C@H]1CC[C@H](CCO)C1=O	0.0
CC(=O)[C@H]1CC[C@@H](CCO)C1=O	0.3

**C12H11F3O3 (±0.3 kcal/mol)**

isomer	relative enthalpy (kcal/mol)
Cc1ccc(/C=C/C(=O)OCOC(F)(F)F)cc1	0.0
Cc1ccc(/C=C\C(=O)OCOC(F)(F)F)cc1	5.2

**C6H9NO4 (±0.2 kcal/mol)**

isomer	relative enthalpy (kcal/mol)
C=C[C@H](OC)O/C=C/[N+](=O)[O-]	0.0
C=C[C@H](OC)O/C=C\[N+](=O)[O-]	2.9